Computed heats of reaction (isolated molecules, 298.15 K, ±0.03 eV):

reaction	type	reaction enthalpy (eV)	Gibbs energy of reaction (eV)	log10 K
FCc1ccccc1 + ClCl → FC(Cl)c1ccccc1 + Cl	chlorination of a saturated carbon	-1.326	-1.290	21.8
FCc1ccccc1 + ClCl → FCc1ccc(Cl)cc1 + Cl	chlorination of the aromatic ring	-1.268	-1.248	21.1
O=Cc1ccccc1 + ClCl → O=Cc1ccccc1Cl + Cl	chlorination of the aromatic ring	-1.185	-1.167	19.7
O=Cc1ccccc1 + CO → COC(O)c1ccccc1	addition of methanol to the carbonyl group	-0.351	0.194	-3.3
OCc1ccccc1 + O[N+](=O)[O-] → O=[N+]([O-])c1ccccc1CO + O	nitration of the aromatic ring with nitric acid	-1.292	-1.194	20.2
OCc1ccccc1 + O[N+](=O)[O-] → O=[N+]([O-])c1cccc(CO)c1 + O	nitration of the aromatic ring with nitric acid	-1.322	-1.260	21.3